## Molecules in contact (calculated, isolated molecules, best geometry found, against the relaxed molecules far apart, ±0.004 eV)

{"pair": "C#CC=C=O with CSC", "binding_energy_ev": 0.199, "closest_contact": "O···H 2.62 Å"}
{"pair": "C=C(O)C[SiH3] with CN(C)C", "binding_energy_ev": 0.416, "closest_contact": "H···N 1.82 Å"}
{"pair": "COC with O=C=O", "binding_energy_ev": 0.175, "closest_contact": "O···C 2.66 Å"}
{"pair": "C=CC[SiH2]CC with c1cnc[nH]1", "binding_energy_ev": 0.200, "closest_contact": "H···H 2.58 Å"}
{"pair": "NC(N)=[NH2+] with CS(C)=O", "binding_energy_ev": 1.274, "closest_contact": "H···O 1.84 Å"}
{"pair": "BC[C@@H]1CO1 with OC=O", "binding_energy_ev": 0.477, "closest_contact": "O···H 1.70 Å"}
{"pair": "CCOCOC with CN(C)C", "binding_energy_ev": 0.156, "closest_contact": "H···H 2.47 Å"}
{"pair": "CC[C@@H](Br)CO with N#Cc1ccccc1", "binding_energy_ev": 0.248, "closest_contact": "O···H 2.24 Å"}
{"pair": "O=C/C=C/C=O with S", "binding_energy_ev": 0.152, "closest_contact": "O···H 2.30 Å"}
{"pair": "C[C@@H]([SiH3])CC=O with CC(N)=O", "binding_energy_ev": 0.292, "closest_contact": "O···H 2.04 Å"}
{"pair": "OCSSCF with Nc1ccccc1", "binding_energy_ev": 0.250, "closest_contact": "H···C 2.69 Å"}
{"pair": "CC(C)=O with O=c1cccc[nH]1", "binding_energy_ev": 0.458, "closest_contact": "O···H 1.92 Å"}

16
C#CC=C=O and CSC, binding energy 0.199 eV
C 3.5874 -2.0228 -1.9909
C 2.7412 -1.3344 -1.4741
C 1.7604 -0.5170 -0.8535
C 0.4790 -0.6721 -1.1498
O -0.6320 -0.8380 -1.4331
H 4.3303 -2.6250 -2.4502
H 2.0034 0.2508 -0.1365
C -1.8985 1.8762 0.1977
S -0.5091 1.3510 1.2117
C -1.2370 -0.1363 1.9155
H -2.1312 1.1217 -0.5516
H -1.6088 2.7982 -0.3000
H -2.7721 2.0663 0.8179
H -0.4840 -0.6010 2.5470
H -2.1052 0.1140 2.5217
H -1.5238 -0.8313 1.1282

12
COC and O=C=O, binding energy 0.175 eV
C -1.2446 0.3178 0.6359
O -0.0322 -0.0361 0.0121
C 0.5157 -1.2093 0.5670
H -1.6021 1.2242 0.1564
H -1.9907 -0.4738 0.5197
H -1.0960 0.5053 1.7035
H 1.4408 -1.4161 0.0374
H -0.1682 -2.0549 0.4482
H 0.7285 -1.0768 1.6320
O 0.2732 2.1659 -1.8852
C 1.1422 1.3975 -1.8926
O 2.0335 0.6562 -1.9343